**Effects of one substituent, computed (gas phase, 298.15 K, ±0.6 kcal/mol)**

Bond dissociation enthalpy:

substituent: molecule | product | bond dissociation enthalpy (kcal/mol)
amino: NCNS(=O)(=O)c1cccc(C(=O)O)c1 | N[CH]NS(=O)(=O)c1cccc(C(=O)O)c1 + [H] | 90.6
nitro: O=C(O)c1cccc(S(=O)(=O)NC[N+](=O)[O-])c1 | O=C(O)c1cccc(S(=O)(=O)N[CH][N+](=O)[O-])c1 + [H] | 91.0
mercapto: O=C(O)c1cccc(S(=O)(=O)NCS)c1 | O=C(O)c1cccc(S(=O)(=O)N[CH]S)c1 + [H] | 92.6
methylthio: CSCNS(=O)(=O)c1cccc(C(=O)O)c1 | CS[CH]NS(=O)(=O)c1cccc(C(=O)O)c1 + [H] | 92.6
acetoxy: CC(=O)OCNS(=O)(=O)c1cccc(C(=O)O)c1 | CC(=O)O[CH]NS(=O)(=O)c1cccc(C(=O)O)c1 + [H] | 99.6

vinyl: C=CCCCCC(N)=O | [CH2]C=C + [CH2]CCC(N)=O | 75.0
methylthio: CSCCCCC(N)=O | [CH2]SC + [CH2]CCC(N)=O | 82.0
dimethylamino: CN(C)CCCCC(N)=O | [CH2]N(C)C + [CH2]CCC(N)=O | 82.8
chloro: NC(=O)CCCCCl | [CH2]CCC(N)=O + [CH2]Cl | 89.4
nitro: NC(=O)CCCC[N+](=O)[O-] | [CH2]CCC(N)=O + [CH2][N+](=O)[O-] | 91.7

Esterification with methanol with CO:

substituent: molecule | product | reaction enthalpy (kcal/mol)
trifluoromethoxy: O=C(O)N(OC(F)(F)F)c1ccco1 | COC(=O)N(OC(F)(F)F)c1ccco1 + O | -5.2
propynyl: CC#CN(C(=O)O)c1ccco1 | CC#CN(C(=O)OC)c1ccco1 + O | -4.9
H: O=C(O)Nc1ccco1 | COC(=O)Nc1ccco1 + O | -4.6
fluoro: O=C(O)N(F)c1ccco1 | COC(=O)N(F)c1ccco1 + O | -4.6
carboxy: O=C(O)N(C(=O)O)c1ccco1 | COC(=O)N(C(=O)O)c1ccco1 + O | 0.7